## Computed reaction energies (isolated molecules, 298.15 K, from a machine-learned potential, ±0.6 kcal/mol)

reaction: type | heat of reaction (kcal/mol) | Gibbs energy of reaction (kcal/mol)
Nc1cc(C=O)ccn1 + [H][H] (hydrogen) -> Nc1cc(CO)ccn1: hydrogenation of the C=O bond | -15.4 | -7.0
Nc1cc(C=O)ccn1 + C (methane) -> C=O (formaldehyde) + Cc1ccnc(N)c1: exchange of groups with methane | 10.4 | 8.5
Nc1cc(C=O)ccn1 + C#N (hydrogen cyanide) -> N#CC(O)c1ccnc(N)c1: addition of hydrogen cyanide to the carbonyl group | -9.3 | 1.7
Nc1cc(C=O)ccn1 + CO (methanol) -> COC(O)c1ccnc(N)c1: addition of methanol to the carbonyl group | -9.7 | 3.0
Nc1cc(F)ccn1 + O[N+](=O)[O-] (nitric acid) -> Nc1cc(F)cc([N+](=O)[O-])n1 + O (water): nitration of the aromatic ring with nitric acid | -28.3 | -27.0
Nc1cc(F)ccn1 + O[N+](=O)[O-] (nitric acid) -> Nc1cc(F)c([N+](=O)[O-])cn1 + O (water): nitration of the aromatic ring with nitric acid | -23.3 | -22.2
Nc1cc(F)ccn1 + ClCl (chlorine) -> Nc1cc(F)cc(Cl)n1 + Cl (hydrogen chloride): chlorination of the aromatic ring | -30.4 | -29.9
Nc1cc(F)ccn1 + ClCl (chlorine) -> Nc1nccc(F)c1Cl + Cl (hydrogen chloride): chlorination of the aromatic ring | -27.2 | -26.6
Nc1cc(S)ccn1 + ClCl (chlorine) -> Nc1cc(S)cc(Cl)n1 + Cl (hydrogen chloride): chlorination of the aromatic ring | -30.9 | -30.4
Nc1cc(S)ccn1 + ClCl (chlorine) -> Nc1cc(S)c(Cl)cn1 + Cl (hydrogen chloride): chlorination of the aromatic ring | -28.3 | -27.7
Nc1cc(S)ccn1 + O[N+](=O)[O-] (nitric acid) -> Nc1cc(S)c([N+](=O)[O-])cn1 + O (water): nitration of the aromatic ring with nitric acid | -27.9 | -26.1
Nc1cc(S)ccn1 + O[N+](=O)[O-] (nitric acid) -> Nc1nccc(S)c1[N+](=O)[O-] + O (water): nitration of the aromatic ring with nitric acid | -27.2 | -25.3
Nc1ccnc(C=O)c1 + ClCl (chlorine) -> Nc1ccnc(C=O)c1Cl + Cl (hydrogen chloride): chlorination of the aromatic ring | -25.5 | -25.0
Nc1ccnc(C=O)c1 + ClCl (chlorine) -> Nc1cc(Cl)nc(C=O)c1 + Cl (hydrogen chloride): chlorination of the aromatic ring | -30.5 | -30.1
Nc1ccnc(C=O)c1 + NO (hydroxylamine) -> Nc1ccnc(C=NO)c1 + O (water): oxime formation | -12.9 | -11.7
Nc1ccnc(C=O)c1 + C#N (hydrogen cyanide) -> N#CC(O)c1cc(N)ccn1: addition of hydrogen cyanide to the carbonyl group | -13.0 | -1.8
Nc1ccnc(CO)c1 -> Nc1ccnc(C=O)c1 + [H][H] (hydrogen): loss of hydrogen from the alcohol | 17.2 | 8.7
Nc1ccnc(CO)c1 + ClCl (chlorine) -> Nc1ccnc(C(O)Cl)c1 + Cl (hydrogen chloride): chlorination of a saturated carbon | -33.8 | -33.0
Nc1ccnc(CO)c1 + ClCl (chlorine) -> Nc1cc(Cl)nc(CO)c1 + Cl (hydrogen chloride): chlorination of the aromatic ring | -30.7 | -30.3
Nc1ccnc(CO)c1 + ClCl (chlorine) -> Nc1ccnc(CO)c1Cl + Cl (hydrogen chloride): chlorination of the aromatic ring | -30.2 | -29.4
Nc1ccnc(N)c1 + O[N+](=O)[O-] (nitric acid) -> Nc1cc(N)c([N+](=O)[O-])cn1 + O (water): nitration of the aromatic ring with nitric acid | -33.0 | -31.9
Nc1ccnc(N)c1 + ClCl (chlorine) -> Nc1cc(N)nc(Cl)c1 + Cl (hydrogen chloride): chlorination of the aromatic ring | -31.5 | -31.0
Nc1ccnc(N)c1 + O[N+](=O)[O-] (nitric acid) -> Nc1ccnc(N)c1[N+](=O)[O-] + O (water): nitration of the aromatic ring with nitric acid | -33.5 | -32.2
Nc1ccnc(N)c1 + ClCl (chlorine) -> Nc1cc(N)c(Cl)cn1 + Cl (hydrogen chloride): chlorination of the aromatic ring | -29.4 | -28.9
O=Cc1cc(F)ccn1 + O[N+](=O)[O-] (nitric acid) -> O=Cc1nccc(F)c1[N+](=O)[O-] + O (water): nitration of the aromatic ring with nitric acid | -16.3 | -15.1
O=Cc1cc(F)ccn1 + O (water) -> OC(O)c1cc(F)ccn1: hydration of the carbonyl group | -6.2 | 5.1
O=Cc1cc(F)ccn1 + O[N+](=O)[O-] (nitric acid) -> O=Cc1cc(F)cc([N+](=O)[O-])n1 + O (water): nitration of the aromatic ring with nitric acid | -26.0 | -24.7
O=Cc1cc(S)ccn1 + OO (hydrogen peroxide) -> O=C(O)c1cc(S)ccn1 + O (water): oxidation of the C(=O)-H group with hydrogen peroxide | -88.1 | -86.4
O=Cc1cc(S)ccn1 + NO (hydroxylamine) -> ON=Cc1cc(S)ccn1 + O (water): oxime formation | -13.4 | -12.1
O=Cc1cc(S)ccn1 + C#N (hydrogen cyanide) -> N#CC(O)c1cc(S)ccn1: addition of hydrogen cyanide to the carbonyl group | -12.2 | -1.0
O=Cc1cc(S)ccn1 + ClCl (chlorine) -> O=Cc1nccc(S)c1Cl + Cl (hydrogen chloride): chlorination of the aromatic ring | -24.2 | -23.6
O=[N+]([O-])c1ccncc1 + ClCl (chlorine) -> O=[N+]([O-])c1ccncc1Cl + Cl (hydrogen chloride): chlorination of the aromatic ring | -21.9 | -21.9
O=[N+]([O-])c1ccncc1 + ClCl (chlorine) -> O=[N+]([O-])c1ccnc(Cl)c1 + Cl (hydrogen chloride): chlorination of the aromatic ring | -29.2 | -29.1
O=[N+]([O-])c1ccncc1 + O[N+](=O)[O-] (nitric acid) -> O=[N+]([O-])c1ccnc([N+](=O)[O-])c1 + O (water): nitration of the aromatic ring with nitric acid | -25.5 | -24.6
O=[N+]([O-])c1ccncc1 + 3 [H][H] (hydrogen) -> Nc1ccncc1 + 2 O (water): reduction of the nitro group with hydrogen | -114.3 | -111.3
OCc1cc(F)ccn1 + ClCl (chlorine) -> OCc1nccc(F)c1Cl + Cl (hydrogen chloride): chlorination of the aromatic ring | -26.2 | -25.5
OCc1cc(F)ccn1 -> O=Cc1cc(F)ccn1 + [H][H] (hydrogen): loss of hydrogen from the alcohol | 17.9 | 9.4
OCc1cc(F)ccn1 + ClCl (chlorine) -> OCc1cc(F)c(Cl)cn1 + Cl (hydrogen chloride): chlorination of the aromatic ring | -25.3 | -24.9
OCc1cc(O)ccn1 + ClCl (chlorine) -> OCc1nccc(O)c1Cl + Cl (hydrogen chloride): chlorination of the aromatic ring | -30.2 | -29.3
OCc1cc(O)ccn1 + O[N+](=O)[O-] (nitric acid) -> O=[N+]([O-])c1c(O)ccnc1CO + O (water): nitration of the aromatic ring with nitric acid | -29.5 | -26.9
OCc1cc(O)ccn1 + ClCl (chlorine) -> Oc1ccnc(C(O)Cl)c1 + Cl (hydrogen chloride): chlorination of a saturated carbon | -33.6 | -32.7
OCc1cc(S)ccn1 + ClCl (chlorine) -> OC(Cl)c1cc(S)ccn1 + Cl (hydrogen chloride): chlorination of a saturated carbon | -33.4 | -32.5
OCc1cc(S)ccn1 + O[N+](=O)[O-] (nitric acid) -> O=[N+]([O-])c1c(S)ccnc1CO + O (water): nitration of the aromatic ring with nitric acid | -23.9 | -21.9
OCc1cc(S)ccn1 + O[N+](=O)[O-] (nitric acid) -> O=[N+]([O-])c1cnc(CO)cc1S + O (water): nitration of the aromatic ring with nitric acid | -25.2 | -23.6